## Calculated conformers of ON[C@@H](C[C@@](O)(S)[C@@H](O)Cl)Oc1cnsn1 (isolated molecules, atoms numbered as in the SMILES, hydrogens last, ±0.1 kcal/mol)

conformer,shape,relative energy (kcal/mol)
1,H17-O1-N2-C3 112°; O1-N2-C3-C4 -67°; N2-C3-C4-C5 -59°; C3-C4-C5-O6 64°; C4-C5-O6-H22 -51°; hydrogen bond N2-H···N16 2.28 Å,0.00
2,H17-O1-N2-C3 106°; O1-N2-C3-C4 -63°; N2-C3-C4-C5 -71°; C3-C4-C5-O6 -175°; C4-C5-O6-H22 167°,0.10
3,H17-O1-N2-C3 -124°; O1-N2-C3-C4 -177°; N2-C3-C4-C5 -67°; C3-C4-C5-O6 -41°; C4-C5-O6-H22 -166°; hydrogen bond N2-H···N16 2.22 Å; hydrogen bond O6-H···O9 2.26 Å,2.45
4,H17-O1-N2-C3 -124°; O1-N2-C3-C4 -179°; N2-C3-C4-C5 -162°; C3-C4-C5-O6 51°; C4-C5-O6-H22 174°; hydrogen bond N2-H···N16 2.19 Å,2.78
5,H17-O1-N2-C3 117°; O1-N2-C3-C4 -63°; N2-C3-C4-C5 -72°; C3-C4-C5-O6 -54°; C4-C5-O6-H22 170°; hydrogen bond N2-H···N16 2.27 Å,4.81